Computed proton affinities (gas phase, 298.15 K, ±0.02 eV)

CS(=O)(=O)CNCF

ion formed	atom	proton affinity (eV)
CS(=O)(=O)C[NH2+]CF	N	8.659
CS(=O)(=[OH+])CNCF	O	8.632

CCc1ccc(O)o1

ion formed	atom	proton affinity (eV)
CCc1ccc([OH2+])o1	O	7.421

NC(=O)CC(O)CC(N)=O

ion formed	atom	proton affinity (eV)
NC(=O)CC(O)CC(N)=[OH+]	O	9.674